# Calculated geometry and vibrations of C=C[C@H](NC(C)=O)OC/C=C\CCl, C9H14ClNO2 (isolated molecules, Å, at the energy minimum)

27
C=C[C@H](NC(C)=O)OC/C=C\CCl
C -2.857 0.890 1.850
C -2.366 -0.250 1.374
C -1.079 -0.328 0.617
N -1.321 -0.676 -0.767
C -0.732 -0.038 -1.816
C -1.165 -0.508 -3.182
O 0.072 0.866 -1.668
O -0.289 -1.308 1.252
C 1.101 -1.195 0.943
C 1.724 -0.068 1.706
C 2.487 0.914 1.220
C 2.869 1.108 -0.205
Cl 4.601 0.665 -0.438
H -3.791 0.918 2.392
H -2.333 1.826 1.709
H -2.883 -1.190 1.529
H -0.573 0.639 0.604
H -1.948 -1.438 -0.956
H -0.301 -0.503 -3.840
H -1.612 -1.499 -3.167
H -1.893 0.200 -3.575
H 1.538 -2.141 1.260
H 1.245 -1.098 -0.134
H 1.525 -0.087 2.771
H 2.899 1.637 1.914
H 2.791 2.151 -0.496
H 2.289 0.512 -0.896

Frequencies (harmonic, cm-1): 13, 24, 37, 47, 59, 70, 88, 107, 155, 190, 239, 286, 301, 349, 399, 402, 443, 476, 507, 561, 593, 628, 634, 687, 704, 803, 912, 928, 954, 964, 976, 1004, 1009, 1011, 1014, 1033, 1059, 1086, 1114, 1132, 1196, 1212, 1269, 1277, 1287, 1304, 1316, 1354, 1373, 1390, 1409, 1446, 1471, 1478, 1493, 1497, 1508, 1547, 1703, 1712, 1743, 3056, 3057, 3081, 3106, 3116, 3135, 3148, 3152, 3160, 3161, 3172, 3203, 3244, 3642
Zero-point energy: 139.3 kcal/mol
Entropy at 298.15 K (vibrations below 60 cm^-1 counted as 60): 530.6 J/(mol K)
Rotational constants (GHz): 0.907, 0.386, 0.309